**Effects of one substituent, calculated (isolated molecules, 298.15 K, machine-learned potential, ±0.6 kcal/mol)**

Bond dissociation enthalpy

| substituent | molecule | product | bond dissociation enthalpy (kcal/mol) |
| --- | --- | --- | --- |
| cyano | COc1ccc(CC(O)C#N)cc1 | COc1ccc(C[C](O)C#N)cc1 + [H] | 87.4 |
| trimethylsilyl | COc1ccc(CC(O)[Si](C)(C)C)cc1 | COc1ccc(C[C](O)[Si](C)(C)C)cc1 + [H] | 89.4 |
| amino | COc1ccc(CC(N)O)cc1 | COc1ccc(C[C](N)O)cc1 + [H] | 94.1 |
| fluoromethyl | COc1ccc(CC(O)CF)cc1 | COc1ccc(C[C](O)CF)cc1 + [H] | 94.8 |
| hydroxymethyl | COc1ccc(CC(O)CO)cc1 | COc1ccc(C[C](O)CO)cc1 + [H] | 94.8 |
| H | COc1ccc(CCO)cc1 | COc1ccc(C[CH]O)cc1 + [H] | 95.2 |
| hydroxy | COc1ccc(CC(O)O)cc1 | COc1ccc(C[C](O)O)cc1 + [H] | 97.0 |

| substituent | molecule | product | bond dissociation enthalpy (kcal/mol) |
| --- | --- | --- | --- |
| bromo | CC(C)CC(C)CBr | CC(C)C[CH]CBr + [CH3] | 85.2 |
| benzyl | CC(C)CC(C)CCc1ccccc1 | CC(C)C[CH]CCc1ccccc1 + [CH3] | 86.8 |
| methylthio | CSCC(C)CC(C)C | CSC[CH]CC(C)C + [CH3] | 86.9 |
| aminomethyl | CC(C)CC(C)CCN | CC(C)C[CH]CCN + [CH3] | 87.2 |
| methyl | CCC(C)CC(C)C | CC[CH]CC(C)C + [CH3] | 87.3 |
| trifluoromethyl | CC(C)CC(C)CC(F)(F)F | CC(C)C[CH]CC(F)(F)F + [CH3] | 87.6 |
| amino | CC(C)CC(C)CN | CC(C)C[CH]CN + [CH3] | 88.1 |
| carboxy | CC(C)CC(C)CC(=O)O | CC(C)C[CH]CC(=O)O + [CH3] | 88.1 |
| phenyl | CC(C)CC(C)Cc1ccccc1 | CC(C)C[CH]Cc1ccccc1 + [CH3] | 88.3 |
| hydroxy | CC(C)CC(C)CO | CC(C)C[CH]CO + [CH3] | 88.3 |
| nitro | CC(C)CC(C)C[N+](=O)[O-] | CC(C)C[CH]C[N+](=O)[O-] + [CH3] | 88.3 |
| cyano | CC(C)CC(C)CC#N | CC(C)C[CH]CC#N + [CH3] | 89.6 |

Proton affinity

| substituent | molecule | product | proton affinity (kcal/mol) |
| --- | --- | --- | --- |
| cyano | N#CCC(O)CCl | N#CCC([OH2+])CCl | 177.8 |
| chloro | OC(CCl)CCl | [OH2+]C(CCl)CCl | 184.9 |
| bromo | OC(CCl)CBr | [OH2+]C(CCl)CBr | 185.7 |
| H | CC(O)CCl | CC([OH2+])CCl | 186.8 |
| methyl | CCC(O)CCl | CCC([OH2+])CCl | 187.6 |
| ethynyl | C#CCC(O)CCl | C#CCC([OH2+])CCl | 189.6 |
| mercapto | OC(CS)CCl | [OH2+]C(CS)CCl | 190.0 |
| ethyl | CCCC(O)CCl | CCCC([OH2+])CCl | 190.1 |
| hydroxy | OCC(O)CCl | OCC([OH2+])CCl | 191.6 |
| tert-butyl | CC(C)(C)CC(O)CCl | CC(C)(C)CC([OH2+])CCl | 193.3 |
| formyl | O=CCC(O)CCl | O=CCC([OH2+])CCl | 196.3 |
| methylsulfonyl | CS(=O)(=O)CC(O)CCl | CS(=O)(=O)CC([OH2+])CCl | 197.0 |